Reaction enthalpies from bond strengths, computed (gas phase, 298.15 K, bond dissociation enthalpies in kJ/mol, ±1.9 kJ/mol)

c1csc(C2CCN2)c1 + N → NC1CCN1 + c1ccsc1
Broken: C-C in c1csc(C2CCN2)c1 444.3, N-H in N 448.6
Formed: C-N in NC1CCN1 372.4, C-H in c1ccsc1 493.2
ΔH = 892.9 - 865.6 = 27.3 kJ/mol

C1COC1 + ClCl → Cl + ClC1CCO1
Broken: H-C in C1COC1 397.3, Cl-Cl in ClCl 242.0
Formed: H-Cl in Cl 431.1, C-Cl in ClC1CCO1 353.3
ΔH = 639.3 - 784.4 = -145.1 kJ/mol

CC(=O)C1CCO1 + Br → BrC1CCO1 + CC=O
Broken: C-C in CC(=O)C1CCO1 334.1, Br-H in Br 364.7
Formed: C-Br in BrC1CCO1 292.2, C-H in CC=O 372.9
ΔH = 698.8 - 665.1 = 33.7 kJ/mol